## Calculated deprotonation enthalpies (gas phase, 298.15 K, machine-learned potential, ±0.5 kcal/mol)

### O=C(O)c1c[nH]cn1

ion formed           atom  deprotonation enthalpy (kcal/mol)
O=C(O)c1c[n-]cn1     N     330.3
O=C([O-])c1c[nH]cn1  O     348.9

### O=C(O)c1nc(-c2ccccc2)c[nH]1

ion formed                      atom  deprotonation enthalpy (kcal/mol)
O=C(O)c1nc(-c2ccccc2)c[n-]1     N     329.2
O=C([O-])c1nc(-c2ccccc2)c[nH]1  O     334.5

### O=C(O)c1nc(Br)c[nH]1

ion formed               atom  deprotonation enthalpy (kcal/mol)
O=C(O)c1nc(Br)c[n-]1     N     325.3
O=C([O-])c1nc(Br)c[nH]1  O     331.7

### O=C(O)c1nc(C(F)(F)F)c[nH]1

ion formed                     atom  deprotonation enthalpy (kcal/mol)
O=C(O)c1nc(C(F)(F)F)c[n-]1     N     322.2
O=C([O-])c1nc(C(F)(F)F)c[nH]1  O     329.0